Computed isomers of C15H15NO2 (gas phase, 298.15 K, ±1.2 kJ/mol)

isomer: enthalpy above the lowest of these (kJ/mol)
C=CC[C@@H]1C=C[C@H](c2ccc([N+](=O)[O-])cc2)C=C1: 0
C=CC[C@@H]1C=C[C@@H](c2ccc([N+](=O)[O-])cc2)C=C1: 2